Calculated bond strengths of CS(=O)(=O)COC(=O)c1cccc(C(F)(F)F)c1 (isolated molecules, 298.15 K, ±3 kJ/mol)

bond,radicals formed,bond dissociation enthalpy (kJ/mol)
C-S,C[S](=O)=O + [CH2]OC(=O)c1cccc(C(F)(F)F)c1,278.8
C-S,[CH3] + O=C(OC[S](=O)=O)c1cccc(C(F)(F)F)c1,301.9
C-O,[CH2]S(C)(=O)=O + [O]C(=O)c1cccc(C(F)(F)F)c1,369.4
C-H,CS(=O)(=O)[CH]OC(=O)c1cccc(C(F)(F)F)c1 + [H],415.1
C-O,CS(=O)(=O)C[O] + O=[C]c1cccc(C(F)(F)F)c1,420.4
C-H,[CH2]S(=O)(=O)COC(=O)c1cccc(C(F)(F)F)c1 + [H],437.0
C-C,CS(=O)(=O)CO[C]=O + FC(F)(F)c1c[c]ccc1,455.5
C-C,CS(=O)(=O)COC(=O)c1c[c]ccc1 + F[C](F)F,459.4
C-H,CS(=O)(=O)COC(=O)c1c[c]cc(C(F)(F)F)c1 + [H],476.7
C-H,CS(=O)(=O)COC(=O)c1cc[c]c(C(F)(F)F)c1 + [H],478.9
C-H,CS(=O)(=O)COC(=O)c1[c]ccc(C(F)(F)F)c1 + [H],479.8
C-H,CS(=O)(=O)COC(=O)c1[c]c(C(F)(F)F)ccc1 + [H],482.5
C-F,CS(=O)(=O)COC(=O)c1cccc([C](F)F)c1 + [F],498.1